**Computed bond strengths (gas phase, 298.15 K, some bonds left out, ±0.02 eV)**

O=C(Cl)c1nnns1:

| bond | radicals formed | bond dissociation enthalpy (eV) |
| --- | --- | --- |
| C-Cl | O=[C]c1nnns1 + [Cl] | 3.593 |
| C-C | O=[C]Cl + [c]1nnns1 | 4.117 |

CSC1(C)CCCC1:

| bond | radicals formed | bond dissociation enthalpy (eV) |
| --- | --- | --- |
| C-S | C[S] + C[C]1CCCC1 | 2.998 |
| C-S | [CH3] + CC1([S])CCCC1 | 3.185 |
| C-C | CS[C]1CCCC1 + [CH3] | 3.518 |
| C-H | [CH2]SC1(C)CCCC1 + [H] | 4.033 |
| C-H | CSC1(C)[CH]CCC1 + [H] | 4.166 |
| C-H | CSC1(C)C[CH]CC1 + [H] | 4.186 |
| C-H | [CH2]C1(SC)CCCC1 + [H] | 4.363 |

Cc1cnc(P(C)C)s1:

| bond | radicals formed | bond dissociation enthalpy (eV) |
| --- | --- | --- |
| C-P | C[P]c1ncc(C)s1 + [CH3] | 3.033 |
| C-P | Cc1cn[c]s1 + C[P]C | 3.735 |
| C-H | [CH2]c1cnc(P(C)C)s1 + [H] | 3.816 |
| C-H | [CH2]P(C)c1ncc(C)s1 + [H] | 4.277 |
| C-C | [CH3] + CP(C)c1nc[c]s1 | 4.730 |
| C-H | Cc1[c]nc(P(C)C)s1 + [H] | 4.932 |

CC(C)COC(=O)CF:

| bond | radicals formed | bond dissociation enthalpy (eV) |
| --- | --- | --- |
| C-C | C[CH]C + [CH2]OC(=O)CF | 3.857 |
| C-C | [CH3] + C[CH]COC(=O)CF | 3.869 |
| C-C | CC(C)CO[C]=O + [CH2]F | 3.927 |
| C-O | [CH2]C(C)C + [O]C(=O)CF | 3.997 |
| C-H | CC(C)COC(=O)[CH]F + [H] | 4.050 |
| C-H | C[C](C)COC(=O)CF + [H] | 4.215 |
| C-H | CC(C)[CH]OC(=O)CF + [H] | 4.286 |
| C-O | CC(C)C[O] + O=[C]CF | 4.316 |
| C-H | [CH2]C(C)COC(=O)CF + [H] | 4.423 |
| C-F | [CH2]C(=O)OCC(C)C + [F] | 4.529 |

OCc1ccncc1O:

| bond | radicals formed | bond dissociation enthalpy (eV) |
| --- | --- | --- |
| C-H | O[CH]c1ccncc1O + [H] | 3.592 |
| C-O | [OH] + [CH2]c1ccncc1O | 3.642 |
| O-H | [O]c1cnccc1CO + [H] | 3.832 |
| C-C | [CH2]O + Oc1[c]ccnc1 | 4.448 |
| C-H | OCc1ccn[c]c1O + [H] | 4.689 |
| C-H | OCc1c[c]ncc1O + [H] | 4.698 |
| C-H | OCc1[c]cncc1O + [H] | 4.880 |
| C-O | OCc1[c]cncc1 + [OH] | 4.944 |

FC(F)(F)c1cnon1:

| bond | radicals formed | bond dissociation enthalpy (eV) |
| --- | --- | --- |
| C-C | F[C](F)F + [c]1cnon1 | 4.813 |
| C-F | [F] + F[C](F)c1cnon1 | 5.182 |
| C-H | FC(F)(F)c1[c]non1 + [H] | 5.242 |

O=CN1CC1:

| bond | radicals formed | bond dissociation enthalpy (eV) |
| --- | --- | --- |
| C-N | [CH]=O + C1C[N]1 | 3.626 |
| C-H | O=[C]N1CC1 + [H] | 4.084 |
| C-H | O=CN1[CH]C1 + [H] | 4.576 |